# Enthalpies of homolysis, calculated (gas phase, 298.15 K, ±0.02 eV)

## CC(C)(C)C1CCCC(C(N)=O)C1

{"bond": "C-C", "radicals_formed": "C[C](C)C (tert-butyl radical) + NC(=O)C1C[CH]CCC1", "enthalpy_of_homolysis_ev": 3.607}
{"bond": "C-C", "radicals_formed": "[CH3] (methyl radical) + C[C](C)C1CCCC(C(N)=O)C1", "enthalpy_of_homolysis_ev": 3.706}
{"bond": "C-C", "radicals_formed": "CC(C)(C)C1C[CH]CCC1 + N[C]=O", "enthalpy_of_homolysis_ev": 3.751}
{"bond": "C-H", "radicals_formed": "CC(C)(C)C1CCC[C](C(N)=O)C1 + [H] (hydrogen atom)", "enthalpy_of_homolysis_ev": 3.990}
{"bond": "C-H", "radicals_formed": "CC(C)(C)[C]1CCCC(C(N)=O)C1 + [H] (hydrogen atom)", "enthalpy_of_homolysis_ev": 4.219}
{"bond": "C-N", "radicals_formed": "CC(C)(C)C1CCCC([C]=O)C1 + [NH2] (amino radical)", "enthalpy_of_homolysis_ev": 4.257}
{"bond": "C-H", "radicals_formed": "CC(C)(C)C1[CH]CCC(C(N)=O)C1 + [H] (hydrogen atom)", "enthalpy_of_homolysis_ev": 4.276}
{"bond": "C-H", "radicals_formed": "CC(C)(C)C1[CH]C(C(N)=O)CCC1 + [H] (hydrogen atom)", "enthalpy_of_homolysis_ev": 4.280}
{"bond": "C-H", "radicals_formed": "CC(C)(C)C1C[CH]CC(C(N)=O)C1 + [H] (hydrogen atom)", "enthalpy_of_homolysis_ev": 4.282}
{"bond": "C-H", "radicals_formed": "CC(C)(C)C1CC[CH]C(C(N)=O)C1 + [H] (hydrogen atom)", "enthalpy_of_homolysis_ev": 4.324}
{"bond": "C-H", "radicals_formed": "[CH2]C(C)(C)C1CCCC(C(N)=O)C1 + [H] (hydrogen atom)", "enthalpy_of_homolysis_ev": 4.405}
{"bond": "N-H", "radicals_formed": "CC(C)(C)C1CCCC(C([NH])=O)C1 + [H] (hydrogen atom)", "enthalpy_of_homolysis_ev": 4.837}

## CC(C)(C)C1CCCC(C2CC2)C1

{"bond": "C-C", "radicals_formed": "C[C](C)C (tert-butyl radical) + [CH]1CCCC(C2CC2)C1", "enthalpy_of_homolysis_ev": 3.606}
{"bond": "C-C", "radicals_formed": "[CH3] (methyl radical) + C[C](C)C1CCCC(C2CC2)C1", "enthalpy_of_homolysis_ev": 3.709}
{"bond": "C-H", "radicals_formed": "CC(C)(C)C1CCC[C](C2CC2)C1 + [H] (hydrogen atom)", "enthalpy_of_homolysis_ev": 4.175}
{"bond": "C-H", "radicals_formed": "CC(C)(C)[C]1CCCC(C2CC2)C1 + [H] (hydrogen atom)", "enthalpy_of_homolysis_ev": 4.220}
{"bond": "C-C", "radicals_formed": "CC(C)(C)C1C[CH]CCC1 + [CH]1CC1", "enthalpy_of_homolysis_ev": 4.267}
{"bond": "C-H", "radicals_formed": "CC(C)(C)C1[CH]CCC(C2CC2)C1 + [H] (hydrogen atom)", "enthalpy_of_homolysis_ev": 4.268}
{"bond": "C-H", "radicals_formed": "CC(C)(C)C1[CH]C(C2CC2)CCC1 + [H] (hydrogen atom)", "enthalpy_of_homolysis_ev": 4.277}
{"bond": "C-H", "radicals_formed": "CC(C)(C)C1C[CH]CC(C2CC2)C1 + [H] (hydrogen atom)", "enthalpy_of_homolysis_ev": 4.283}
{"bond": "C-H", "radicals_formed": "CC(C)(C)C1CC[CH]C(C2CC2)C1 + [H] (hydrogen atom)", "enthalpy_of_homolysis_ev": 4.306}
{"bond": "C-H", "radicals_formed": "[CH2]C(C)(C)C1CCCC(C2CC2)C1 + [H] (hydrogen atom)", "enthalpy_of_homolysis_ev": 4.404}
{"bond": "C-H", "radicals_formed": "CC(C)(C)C1CCCC([C]2CC2)C1 + [H] (hydrogen atom)", "enthalpy_of_homolysis_ev": 4.615}
{"bond": "C-H", "radicals_formed": "CC(C)(C)C1CCCC(C2[CH]C2)C1 + [H] (hydrogen atom)", "enthalpy_of_homolysis_ev": 4.713}

## CC(C)(C)C1CCCC(C=O)C1

{"bond": "C-C", "radicals_formed": "CC(C)(C)C1C[CH]CCC1 + [CH]=O (formyl radical)", "enthalpy_of_homolysis_ev": 3.600}
{"bond": "C-C", "radicals_formed": "C[C](C)C (tert-butyl radical) + O=CC1C[CH]CCC1", "enthalpy_of_homolysis_ev": 3.612}
{"bond": "C-C", "radicals_formed": "[CH3] (methyl radical) + C[C](C)C1CCCC(C=O)C1", "enthalpy_of_homolysis_ev": 3.714}
{"bond": "C-H", "radicals_formed": "CC(C)(C)C1CCC[C](C=O)C1 + [H] (hydrogen atom)", "enthalpy_of_homolysis_ev": 3.741}
{"bond": "C-H", "radicals_formed": "CC(C)(C)C1CCCC([C]=O)C1 + [H] (hydrogen atom)", "enthalpy_of_homolysis_ev": 3.865}
{"bond": "C-H", "radicals_formed": "CC(C)(C)[C]1CCCC(C=O)C1 + [H] (hydrogen atom)", "enthalpy_of_homolysis_ev": 4.222}
{"bond": "C-H", "radicals_formed": "CC(C)(C)C1[CH]CCC(C=O)C1 + [H] (hydrogen atom)", "enthalpy_of_homolysis_ev": 4.273}
{"bond": "C-H", "radicals_formed": "CC(C)(C)C1[CH]C(C=O)CCC1 + [H] (hydrogen atom)", "enthalpy_of_homolysis_ev": 4.276}
{"bond": "C-H", "radicals_formed": "CC(C)(C)C1C[CH]CC(C=O)C1 + [H] (hydrogen atom)", "enthalpy_of_homolysis_ev": 4.295}
{"bond": "C-H", "radicals_formed": "CC(C)(C)C1CC[CH]C(C=O)C1 + [H] (hydrogen atom)", "enthalpy_of_homolysis_ev": 4.310}
{"bond": "C-H", "radicals_formed": "[CH2]C(C)(C)C1CCCC(C=O)C1 + [H] (hydrogen atom)", "enthalpy_of_homolysis_ev": 4.408}